Tautomers (computed, gas phase, 298.15 K, machine-learned potential, ±0.02 eV)

| tautomer A | tautomer B | ΔH (A to B) (eV) | ΔG (A to B) (eV) | B at equilibrium (%) |
| --- | --- | --- | --- | --- |
| NC(=O)c1cnccc1N | N=C(O)c1cnccc1N | 0.578 | 0.566 | <1 |
| NC(=O)c1cnccc1N | N=C(O)c1c[nH]ccc1=N | 0.978 | 1.004 | <1 |
| NC(=O)c1cnccc1N | N=C(O)C1C=NC=CC1=N | 1.881 | 1.888 | <1 |
| NC(=O)c1cnccc1S | NC(=O)c1c[nH]ccc1=S | 0.070 | 0.086 | 3 |
| NC(=O)c1cnccc1S | N=C(O)c1c[nH]ccc1=S | 0.579 | 0.606 | <1 |
| NC(=O)c1cnccc1S | N=C(O)C1C=NC=CC1=S | 1.755 | 1.744 | <1 |
| NC(=O)c1cnccc1S | NC(=O)C1C=NC=CC1=S | 1.179 | 1.166 | <1 |
| NCc1ccncc1O | NCC1C=CN=CC1=O | 1.149 | 1.103 | <1 |
| NCc1ccncc1S | NCC1C=CN=CC1=S | 1.249 | 1.232 | <1 |